# Reaction enthalpies from bond strengths, calculated (isolated molecules, 298.15 K, bond dissociation enthalpies in kcal/mol, machine-learned potential, ±0.6 kcal/mol)

OC1CCN(c2ccccc2)CC1 + methane, C → CN1CCC(O)CC1 + benzene, c1ccccc1: ΔH 6.9 kcal/mol
  broken: N-C in OC1CCN(c2ccccc2)CC1 95.5, C-H in methane, C 104.7
  formed: N-C in CN1CCC(O)CC1 80.7, C-H in benzene, c1ccccc1 112.6